Calculated geometry and vibrations of C=C[C@H]1CCCC[C@@H]1C(C)C, C11H20 (isolated molecules, Å, at the energy minimum):

Vibrational wavenumbers, cm⁻¹: 53, 86, 90, 147, 195, 229, 244, 260, 264, 294, 338, 357, 397, 424, 455, 497, 524, 575, 680, 784, 823, 862, 877, 901, 927, 930, 933, 963, 974, 994, 1023, 1026, 1051, 1072, 1083, 1100, 1121, 1141, 1186, 1202, 1221, 1236, 1269, 1272, 1312, 1318, 1327, 1330, 1353, 1369, 1372, 1384, 1389, 1392, 1404, 1408, 1422, 1463, 1488, 1491, 1493, 1495, 1504, 1507, 1514, 1517, 1690, 2970, 3009, 3016, 3019, 3021, 3025, 3028, 3032, 3036, 3072, 3072, 3077, 3082, 3102, 3103, 3108, 3114, 3122, 3140, 3231
Zero-point energy: 180.7 kcal/mol
Entropy at 298.15 K (vibrations below 60 cm^-1 counted as 60): 445.1 J/(mol K)
Rotational constants (GHz): 1.192, 1.006, 0.636

31
C=C[C@H]1CCCC[C@@H]1C(C)C
H 1.8983 1.4772 1.9739
H 0.9596 2.4015 0.8133
H -0.2695 -3.0381 -1.5856
C 0.9693 1.4777 1.4016
H -0.1798 0.5749 2.9750
C -1.5394 0.2177 0.5863
H -2.5011 -1.0005 -1.8134
C -0.2360 1.4584 2.3320
H -1.4831 -1.4887 -3.1597
H 4.0388 -0.3895 -1.0916
C -0.2953 -2.2849 -0.7976
H 3.1905 -1.3570 0.2349
C -1.5312 1.4125 1.5333
H 1.0402 -0.6299 1.0410
C 3.1872 -0.5082 -0.4372
C 2.1709 0.3534 -0.4519
H -1.1693 -2.4898 -0.1778
H -2.3918 1.3690 2.2024
H -0.2189 2.3297 2.9885
H 2.2005 1.1945 -1.1405
H -1.6529 0.2220 -2.7624
H 0.5955 -2.4180 -0.1850
H -0.3945 1.1842 -0.9288
H 0.5308 -0.7596 -2.0236
C -1.5705 -0.7793 -2.3368
H -1.6274 2.3338 0.9507
C 0.9702 0.2830 0.4392
H -1.5150 -0.7023 1.1781
C -0.3642 -0.8892 -1.4094
H -2.4697 0.2043 0.0174
C -0.3423 0.2412 -0.3660